Torsional energies, calculated (isolated molecules, the rest relaxed at each angle, atoms numbered as in the SMILES, hydrogens last, from a machine-learned potential, ±0.4 kJ/mol):

FCc1ccncn1:

F1-C2-C3-C4 angle (degrees)	torsional energy (kJ/mol)
-120	13
-60	9
0	0
60	9
120	13
180	18

C[S@@](=O)C1=NCCO1:

C1-S2-C4-N5 angle (degrees)	torsional energy (kJ/mol)
-120	4
-60	9
0	1
60	3
120	2
180	10